Conformers, calculated (gas phase, atoms numbered as in the SMILES, hydrogens last, machine-learned potential, ±0.4 kJ/mol)

CCO[C@@]1(C(=O)Oc2ccccc2)Cc2c(noc2C(=O)O)N1C:

conformer  shape                                                                                       energy above the lowest (kJ/mol)
1          C1-C2-O3-C4 -172°; C2-O3-C4-C5 176°; O3-C4-C5-O6 4°; C4-C5-O7-C8 -179°; C5-O7-C8-C9 127°    0.0
2          C1-C2-O3-C4 -175°; C2-O3-C4-C5 72°; O3-C4-C5-O6 0°; C4-C5-O7-C8 -177°; C5-O7-C8-C9 93°      3.3
3          C1-C2-O3-C4 -180°; C2-O3-C4-C5 -53°; O3-C4-C5-O6 134°; C4-C5-O7-C8 -178°; C5-O7-C8-C9 115°  3.5
4          C1-C2-O3-C4 179°; C2-O3-C4-C5 -59°; O3-C4-C5-O6 144°; C4-C5-O7-C8 -177°; C5-O7-C8-C9 -58°   5.8
5          C1-C2-O3-C4 -170°; C2-O3-C4-C5 67°; O3-C4-C5-O6 -151°; C4-C5-O7-C8 174°; C5-O7-C8-C9 -115°  6.5

C=C[C@@H](CC(C)=O)N/C=C\N:

conformer  shape                                                                                                                        energy above the lowest (kJ/mol)
1          C1-C2-C3-C4 -107°; C2-C3-C4-C5 -167°; C3-C4-C5-C6 173°; C2-C3-N8-C9 77°; C3-N8-C9-C10 106°; hydrogen bond N11-H···O7 2.22 Å  0.0
2          C1-C2-C3-C4 111°; C2-C3-C4-C5 -176°; C3-C4-C5-C6 175°; C2-C3-N8-C9 59°; C3-N8-C9-C10 170°; hydrogen bond N8-H···O7 2.19 Å    1.0
3          C1-C2-C3-C4 121°; C2-C3-C4-C5 176°; C3-C4-C5-C6 55°; C2-C3-N8-C9 62°; C3-N8-C9-C10 167°                                      2.2
4          C1-C2-C3-C4 115°; C2-C3-C4-C5 -173°; C3-C4-C5-C6 96°; C2-C3-N8-C9 71°; C3-N8-C9-C10 166°; hydrogen bond N8-H···O7 2.22 Å     4.2
5          C1-C2-C3-C4 107°; C2-C3-C4-C5 -66°; C3-C4-C5-C6 118°; C2-C3-N8-C9 66°; C3-N8-C9-C10 169°                                     6.0

ONC(F)(F)c1ncc(C(F)F)o1:

conformer  shape                                                                     energy above the lowest (kJ/mol)
1          H14-O1-N2-C3 101°; O1-N2-C3-F4 174°; N2-C3-C6-N7 -2°; C8-C9-C10-F11 112°  0.0
2          H14-O1-N2-C3 -113°; O1-N2-C3-F4 -45°; N2-C3-C6-N7 37°; C8-C9-C10-F11 8°   0.0
3          H14-O1-N2-C3 114°; O1-N2-C3-F4 45°; N2-C3-C6-N7 -32°; C8-C9-C10-F11 6°    0.1
4          H14-O1-N2-C3 112°; O1-N2-C3-F4 173°; N2-C3-C6-N7 43°; C8-C9-C10-F11 108°  0.9
5          H14-O1-N2-C3 112°; O1-N2-C3-F4 -69°; N2-C3-C6-N7 38°; C8-C9-C10-F11 62°   4.7

17
ONC(F)(F)c1ncc(C(F)F)o1 conformer 1, 0.0 kJ/mol
O -3.008 0.814 -0.695
N -2.740 -0.579 -0.742
C -1.756 -0.888 0.234
F -1.630 -2.232 0.249
F -2.101 -0.530 1.497
C -0.441 -0.246 -0.103
N -0.151 0.463 -1.140
C 1.188 0.786 -0.962
C 1.613 0.235 0.196
C 2.911 0.209 0.916
F 2.828 0.916 2.069
F 3.842 0.797 0.133
O 0.572 -0.438 0.762
H -2.501 1.142 -1.445
H -3.607 -1.029 -0.468
H 1.739 1.378 -1.668
H 3.242 -0.798 1.166

17
ONC(F)(F)c1ncc(C(F)F)o1 conformer 2, 0.0 kJ/mol
O -2.374 -1.014 -3.009
N -1.775 -0.206 -2.012
C -0.704 -0.919 -1.419
F -1.011 -2.207 -1.109
F 0.330 -0.988 -2.276
C -0.298 -0.202 -0.162
N -1.093 0.393 0.658
C -0.254 0.848 1.667
C 1.011 0.483 1.368
C 2.329 0.677 2.023
F 2.120 1.217 3.244
F 3.090 1.543 1.311
O 0.999 -0.202 0.187
H -2.164 -0.541 -3.818
H -2.483 -0.030 -1.307
H -0.614 1.395 2.518
H 2.893 -0.248 2.135

17
ONC(F)(F)c1ncc(C(F)F)o1 conformer 3, 0.1 kJ/mol
O -3.255 2.045 0.987
N -2.162 1.618 0.194
C -1.312 0.802 0.981
F -1.978 -0.119 1.726
F -0.637 1.562 1.862
C -0.360 0.088 0.065
N -0.610 -0.301 -1.138
C 0.555 -0.948 -1.530
C 1.435 -0.901 -0.507
C 2.823 -1.391 -0.309
F 3.265 -1.895 -1.483
F 2.847 -2.388 0.608
O 0.859 -0.230 0.533
H -3.112 2.992 1.052
H -2.543 1.065 -0.565
H 0.675 -1.386 -2.503
H 3.508 -0.614 0.026

17
ONC(F)(F)c1ncc(C(F)F)o1 conformer 4, 0.9 kJ/mol
O -0.056 2.389 -1.680
N 0.866 2.710 -0.642
C 0.516 1.904 0.487
F 1.481 2.105 1.407
F -0.648 2.334 0.994
C 0.412 0.432 0.187
N 1.238 -0.237 -0.542
C 0.742 -1.532 -0.507
C -0.372 -1.545 0.257
C -1.338 -2.594 0.666
F -1.176 -2.907 1.975
F -1.091 -3.710 -0.057
O -0.601 -0.280 0.712
H -0.567 3.198 -1.765
H 1.763 2.378 -0.983
H 1.207 -2.346 -1.031
H -2.376 -2.298 0.522

CC(=O)Nc1cc(B(O)O)cc(S(N)(=O)=O)c1:

conformer  shape                                                                                       energy above the lowest (kJ/mol)
1          C1-C2-N4-C5 -176°; C2-N4-C5-C6 -8°; C6-C7-B8-O9 0°; C7-B8-O9-H23 180°; C7-B8-O10-H24 179°   0.0
2          C1-C2-N4-C5 177°; C2-N4-C5-C6 -2°; C6-C7-B8-O9 -1°; C7-B8-O9-H23 -180°; C7-B8-O10-H24 179°  0.0
3          C1-C2-N4-C5 4°; C2-N4-C5-C6 136°; C6-C7-B8-O9 169°; C7-B8-O9-H23 178°; C7-B8-O10-H24 -3°    5.3
4          C1-C2-N4-C5 173°; C2-N4-C5-C6 -155°; C6-C7-B8-O9 -29°; C7-B8-O9-H23 -7°; C7-B8-O10-H24 -3°  5.4